Calculated bond strengths (gas phase, 298.15 K, some bonds left out, from a machine-learned potential, ±0.02 eV)

C=Cc1nncnc1NC(F)F

bond: radicals formed; bond dissociation enthalpy (eV)
C-C: [CH]=C + FC(F)Nc1[c]nncn1; 4.823
C-N: C=Cc1[c]ncnn1 + [NH]C(F)F; 4.473
C-N: C=Cc1nncnc1[NH] + F[CH]F; 3.860
C-F: C=Cc1nncnc1N[CH]F + [F]; 5.170
C-H: [CH]=Cc1nncnc1NC(F)F + [H]; 4.693
C-H: C=[C]c1nncnc1NC(F)F + [H]; 4.456
C-H: C=Cc1nn[c]nc1NC(F)F + [H]; 4.795
N-H: C=Cc1nncnc1[N]C(F)F + [H]; 4.286
C-H: C=Cc1nncnc1N[C](F)F + [H]; 4.498

C=Cc1nnn(C)n1

C-C: [CH]=C + Cn1n[c]nn1; 5.483
C-N: C=CC1=N[N]N=N1 + [CH3]; 3.984
C-H: [CH]=Cc1nnn(C)n1 + [H]; 4.899
C-H: [CH2]n1nnc(C=C)n1 + [H]; 4.143

C=Cc1nnncc1C

C-C: [CH]=C + Cc1[c]nnnc1; 4.843
C-C: C=Cc1[c]cnnn1 + [CH3]; 4.437
C-H: [CH]=Cc1nnncc1C + [H]; 4.801
C-H: C=[C]c1nnncc1C + [H]; 4.558
C-H: C=Cc1nnn[c]c1C + [H]; 4.643
C-H: [CH2]c1cnnnc1C=C + [H]; 3.925

C=Cc1nnns1

C-C: [CH]=C + [c]1nnns1; 5.239
C-H: [CH]=Cc1nnns1 + [H]; 4.846

C=Cc1nonc1CC(CC1NCCCC1O)C(=O)OC

C-C: [CH]=C + COC(=O)C(Cc1[c]non1)CC1NCCCC1O; 5.396
C-C: C=Cc1[c]non1 + [CH2]C(CC1NCCCC1O)C(=O)OC; 4.897
C-C: [CH2]c1nonc1C=C + COC(=O)[CH]CC1NCCCC1O; 3.264
C-C: C=Cc1nonc1C[CH]C(=O)OC + [CH2]C1NCCCC1O; 3.733
C-C: [CH2]C(Cc1nonc1C=C)C(=O)OC + OC1[CH]NCCC1; 3.802
C-O: C=Cc1nonc1CC(CC1[CH]CCCN1)C(=O)OC + [OH]; 4.284
C-C: C=Cc1nonc1C[CH]CC1NCCCC1O + CO[C]=O; 3.977
C-O: C=Cc1nonc1CC([C]=O)CC1NCCCC1O + C[O]; 4.442
C-O: C=Cc1nonc1CC(CC1NCCCC1O)C([O])=O + [CH3]; 3.885
C-H: [CH]=Cc1nonc1CC(CC1NCCCC1O)C(=O)OC + [H]; 4.792
C-H: C=[C]c1nonc1CC(CC1NCCCC1O)C(=O)OC + [H]; 4.630
C-H: C=Cc1nonc1[CH]C(CC1NCCCC1O)C(=O)OC + [H]; 4.026
C-H: C=Cc1nonc1C[C](CC1NCCCC1O)C(=O)OC + [H]; 3.994
C-H: C=Cc1nonc1CC([CH]C1NCCCC1O)C(=O)OC + [H]; 4.346
C-H: C=Cc1nonc1CC(C[C]1NCCCC1O)C(=O)OC + [H]; 4.014
N-H: C=Cc1nonc1CC(CC1[N]CCCC1O)C(=O)OC + [H]; 4.222
C-H: C=Cc1nonc1CC(CC1N[CH]CCC1O)C(=O)OC + [H]; 4.222
C-H: C=Cc1nonc1CC(CC1NC[CH]CC1O)C(=O)OC + [H]; 4.332
C-H: C=Cc1nonc1CC(CC1NCC[CH]C1O)C(=O)OC + [H]; 4.349
C-H: C=Cc1nonc1CC(CC1NCCC[C]1O)C(=O)OC + [H]; 4.248
O-H: C=Cc1nonc1CC(CC1NCCCC1[O])C(=O)OC + [H]; 4.616
C-H: [CH2]OC(=O)C(Cc1nonc1C=C)CC1NCCCC1O + [H]; 4.338

C=Cc1nsc(CC(=O)C(C)(C)C)n1

C-C: [CH]=C + CC(C)(C)C(=O)Cc1n[c]ns1; 5.171
C-C: C=Cc1n[c]sn1 + [CH2]C(=O)C(C)(C)C; 4.329
C-C: [CH2]c1nc(C=C)ns1 + CC(C)(C)[C]=O; 3.107
C-C: C=Cc1nsc(C[C]=O)n1 + C[C](C)C; 3.590
C-C: C=Cc1nsc(CC(=O)[C](C)C)n1 + [CH3]; 3.350
C-H: [CH]=Cc1nsc(CC(=O)C(C)(C)C)n1 + [H]; 4.893
C-H: C=[C]c1nsc(CC(=O)C(C)(C)C)n1 + [H]; 4.867
C-H: C=Cc1nsc([CH]C(=O)C(C)(C)C)n1 + [H]; 3.609
C-H: [CH2]C(C)(C)C(=O)Cc1nc(C=C)ns1 + [H]; 4.394